Distorted molecules: computed positions (Å), displacements from the relaxed shape (Å), forces (eV/Å, ±0.009) and work on the way back, half of force times distance (eV); atoms in the order of the SMILES, hydrogens last

C=C[C@@H](S)OC=N:

{"atoms": ["C", "C", "C", "S", "O", "C", "N", "H", "H", "H", "H", "H", "H", "H"],
 "positions": [[1.551, -1.906, -0.164], [0.555, -1.411, -0.929], [-0.229, -0.339, -0.518], [-1.978, -0.775, -0.328], [0.261, 0.481, 0.708], [-0.079, 1.629, 1.074], [-0.833, 2.293, 0.327], [2.111, -2.884, -0.547], [1.893, -1.51, 0.894], [0.233, -1.948, -1.735], [-0.432, 0.535, -1.281], [-2.521, 0.572, -0.233], [0.551, 2.034, 1.961], [-0.908, 3.183, 0.669]],
 "displacements": [[0.017, 0.017, -0.027], [0.029, 0.006, -0.088], [0.041, -0.124, -0.068], [0.018, -0.044, -0.103], [-0.033, 0.135, -0.024], [-0.016, 0.022, 0.062], [0.021, 0.007, 0.033], [0.051, -0.086, -0.059], [0.04, -0.035, 0.102], [0.023, -0.072, 0.033], [-0.173, -0.006, -0.047], [-0.025, 0.063, 0.069], [0.124, 0.101, 0.035], [0.061, -0.029, -0.02]],
 "forces": [[1.744, -1.742, 0.752], [3.32, -1.293, 3.134], [-3.847, 7.67, 0.131], [-1.105, 1.112, 0.713], [2.484, -7.074, -0.631], [0.831, 2.831, 0.371], [-1.172, -0.693, -1.124], [-1.255, 2.321, 0.944], [-0.9, -0.588, -2.593], [-0.679, -0.972, -2.197], [1.279, -1.635, 1.048], [1.166, -1.94, -0.256], [-1.292, -0.867, -1.2], [-0.574, 2.872, 0.909]],
 "work": [[0.01], [0.094], [0.559], [0.071], [0.511], [-0.036], [0.033], [0.16], [0.14], [0.009], [0.13], [0.085], [0.145], [0.068]]}

Sum of the work: 1.979 eV. Energy above the relaxed shape: 2.023 eV

CS[C@@H](C)C=O:

{"atoms": ["C", "S", "C", "C", "C", "O", "H", "H", "H", "H", "H", "H", "H", "H"],
 "positions": [[0.549, -0.634, -2.131], [0.011, 0.759, -1.273], [0.165, 0.237, 0.72], [0.19, 1.313, 1.371], [-0.909, -0.766, 0.581], [-0.85, -2.103, 0.493], [-0.15, -1.563, -1.854], [0.303, -0.378, -3.123], [1.566, -1.012, -2.025], [1.109, -0.418, 0.49], [-0.794, 1.824, 1.43], [0.1, 0.972, 2.525], [0.869, 2.173, 1.366], [-1.94, -0.358, 0.848]],
 "displacements": [[0.088, 0.064, -0.054], [-0.009, -0.03, -0.113], [-0.023, 0.074, 0.183], [0.103, -0.02, -0.129], [0.038, 0.042, -0.123], [-0.023, -0.094, -0.163], [0.044, -0.037, -0.037], [-0.038, 0.079, 0.007], [0.07, -0.041, -0.139], [-0.027, -0.052, -0.14], [0.081, -0.012, 0.036], [-0.081, -0.015, -0.004], [-0.004, 0.115, 0.064], [-0.001, -0.025, 0.027]],
 "forces": [[-1.369, -3.844, 1.003], [-0.356, 1.178, 1.973], [3.282, -12.426, -11.134], [-2.455, 9.932, 10.929], [-2.503, -4.616, 2.151], [0.661, 6.569, -0.232], [1.382, 1.809, -0.574], [0.044, 0.019, -1.452], [0.069, 0.601, 0.07], [-1.071, 1.457, 1.209], [0.049, -0.115, -0.707], [0.824, 0.757, -1.761], [0.508, -1.008, -0.67], [0.937, -0.313, -0.808]],
 "work": [[0.21], [0.128], [1.516], [0.931], [0.277], [0.297], [-0.008], [0.005], [0.015], [0.108], [0.01], [0.036], [0.08], [0.007]]}

Sum of the work: 3.613 eV. Energy above the relaxed shape: 3.556 eV